**Electron affinities of radicals, computed (gas phase, 298.15 K, ±2 kJ/mol)**

| radical | anion | electron affinity (kJ/mol) |
| --- | --- | --- |
| [CH2]C(=O)c1nc(CC)cs1 | [CH2-]C(=O)c1nc(CC)cs1 | 220 |